**Reaction energies, calculated (isolated molecules, 298.15 K, ±3 kJ/mol)**

| reaction | type | heat of reaction (kJ/mol) |
| --- | --- | --- |
| NC(=O)C1CCN(Br)C1 + C -> CC1CCN(Br)C1 + NC=O | exchange of groups with methane | 40 |
| NC(=O)C1CCN(Br)C1 + O -> N + O=C(O)C1CCN(Br)C1 | hydrolysis of the C(=O)-N bond | 10 |
| NC(=O)C1CCN(Br)C1 + ClCl -> NC(=O)C1CCN(Br)C1Cl + Cl | chlorination of a saturated carbon | -126 |
| NC(=O)C1CCN(Br)C1 + ClCl -> NC(=O)C1CC(Cl)N(Br)C1 + Cl | chlorination of a saturated carbon | -132 |
| NC(=O)C1CCN(C2CC2)C1 + [H][H] -> CCCN1CCC(C(N)=O)C1 | opening of the three-membered ring with hydrogen | -148 |
| NC(=O)C1CCN(C2CC2)C1 + O -> N + O=C(O)C1CCN(C2CC2)C1 | hydrolysis of the C(=O)-N bond | 11 |
| NC(=O)C1CCN(C2CC2)C1 + [H][H] -> CC(C)N1CCC(C(N)=O)C1 | opening of the three-membered ring with hydrogen | -156 |
| NC(=O)C1CCN(C2CC2)C1 + ClCl -> NC(=O)C1CN(C2CC2)CC1Cl + Cl | chlorination of a saturated carbon | -121 |
| NC(=O)C1CCN(C2CC2)C1 + ClCl -> NC(=O)C1CCN(C2CC2Cl)C1 + Cl | chlorination of a saturated carbon | -115 |
| NC(=O)C1CCN(C2CC2)C1 + C -> CC1CCN(C2CC2)C1 + NC=O | exchange of groups with methane | 44 |
| NC(=O)C1CCN(CO)C1 + ClCl -> NC(=O)C1CN(CO)CC1Cl + Cl | chlorination of a saturated carbon | -124 |
| NC(=O)C1CCN(CO)C1 + ClCl -> NC(=O)C1CCN(C(O)Cl)C1 + Cl | chlorination of a saturated carbon | -151 |
| NC(=O)C1CCN(CO)C1 + C -> CC1CCN(CO)C1 + NC=O | exchange of groups with methane | 42 |
| NC(=O)C1CCN(CO)C1 -> NC(=O)C1CCN(C=O)C1 + [H][H] | loss of hydrogen from the alcohol | 12 |
| NC(=O)C1CCN(CO)C1 + O -> N + O=C(O)C1CCN(CO)C1 | hydrolysis of the C(=O)-N bond | 10 |
| NC(=O)C1CCN(Cc2ccccc2)C1 + C -> CN1CCC(C(N)=O)C1 + Cc1ccccc1 | exchange of groups with methane | 18 |
| NC(=O)C1CCN(Cc2ccccc2)C1 + O[N+](=O)[O-] -> NC(=O)C1CCN(Cc2ccccc2[N+](=O)[O-])C1 + O | nitration of the aromatic ring with nitric acid | -124 |
| NC(=O)C1CCN(Cc2ccccc2)C1 + ClCl -> NC(=O)C1CN(Cc2ccccc2)CC1Cl + Cl | chlorination of a saturated carbon | -119 |
| NC(=O)C1CCN(Cc2ccccc2)C1 + O -> N + O=C(O)C1CCN(Cc2ccccc2)C1 | hydrolysis of the C(=O)-N bond | 14 |
| NC(=O)C1CCN(Cc2ccccc2)C1 + ClCl -> NC(=O)C1CCN(Cc2cccc(Cl)c2)C1 + Cl | chlorination of the aromatic ring | -122 |
| NC(=O)C1CCN(Cc2ccccc2)C1 + ClCl -> NC(=O)C1(Cl)CCN(Cc2ccccc2)C1 + Cl | chlorination of a saturated carbon | -119 |
| NC(=O)C1CCN(Cc2ccccc2)C1 + O[N+](=O)[O-] -> NC(=O)C1CCN(Cc2cccc([N+](=O)[O-])c2)C1 + O | nitration of the aromatic ring with nitric acid | -126 |
| NC(=O)C1CCN(Cc2ccccc2)C1 + C -> CC1CCN(Cc2ccccc2)C1 + NC=O | exchange of groups with methane | 45 |